# Computed bond dissociation enthalpies (gas phase, 298.15 K, some bonds left out, ±0.6 kcal/mol)

## COc1cccc(C(=O)COC(C)=O)c1

| bond | radicals formed | bond dissociation enthalpy (kcal/mol) |
| --- | --- | --- |
| C-H | COc1[c]c(C(=O)COC(C)=O)ccc1 + hydrogen atom, [H] | 114.5 |
| C-H | COc1[c]ccc(C(=O)COC(C)=O)c1 + hydrogen atom, [H] | 113.6 |
| C-H | COc1c[c]cc(C(=O)COC(C)=O)c1 + hydrogen atom, [H] | 113.0 |
| C-H | COc1cc[c]c(C(=O)COC(C)=O)c1 + hydrogen atom, [H] | 112.6 |
| C-O | methoxy radical, C[O] + CC(=O)OCC(=O)c1c[c]ccc1 | 102.8 |
| C-O | COc1cccc(C(=O)C[O])c1 + acetyl radical, C[C]=O | 100.6 |
| C-C | COc1c[c]ccc1 + CC(=O)OC[C]=O | 99.1 |
| C-H | [CH2]C(=O)OCC(=O)c1cccc(OC)c1 + hydrogen atom, [H] | 98.8 |
| C-H | [CH2]Oc1cccc(C(=O)COC(C)=O)c1 + hydrogen atom, [H] | 98.3 |
| C-C | COc1cccc(C(=O)CO[C]=O)c1 + methyl radical, [CH3] | 96.0 |
| C-H | COc1cccc(C(=O)[CH]OC(C)=O)c1 + hydrogen atom, [H] | 90.5 |
| C-C | COc1cccc([C]=O)c1 + [CH2]OC(C)=O | 82.2 |
| C-O | [CH2]C(=O)c1cccc(OC)c1 + CC([O])=O | 81.5 |
| C-O | methyl radical, [CH3] + CC(=O)OCC(=O)c1cccc([O])c1 | 66.9 |

## C#CC1CCN(C(=O)OC)C1

| bond | radicals formed | bond dissociation enthalpy (kcal/mol) |
| --- | --- | --- |
| C-H | [C]#CC1CCN(C(=O)OC)C1 + hydrogen atom, [H] | 133.5 |
| C-C | [C]#C + COC(=O)N1C[CH]CC1 | 123.4 |
| C-H | C#CC1[CH]CN(C(=O)OC)C1 + hydrogen atom, [H] | 100.2 |
| C-O | C#CC1CCN([C]=O)C1 + methoxy radical, C[O] | 99.2 |
| C-H | C#CC1CCN(C(=O)O[CH2])C1 + hydrogen atom, [H] | 99.1 |
| C-N | C#CC1CC[N]C1 + CO[C]=O | 95.9 |
| C-H | C#CC1[CH]N(C(=O)OC)CC1 + hydrogen atom, [H] | 93.0 |
| C-H | C#CC1C[CH]N(C(=O)OC)C1 + hydrogen atom, [H] | 92.4 |
| C-H | C#C[C]1CCN(C(=O)OC)C1 + hydrogen atom, [H] | 87.3 |
| C-O | C#CC1CCN(C([O])=O)C1 + methyl radical, [CH3] | 86.5 |

## C=Cc1nc(C)cc(OC(C)=O)n1

| bond | radicals formed | bond dissociation enthalpy (kcal/mol) |
| --- | --- | --- |
| C-C | vinyl radical, [CH]=C + CC(=O)Oc1cc(C)n[c]n1 | 115.2 |
| C-H | C=Cc1nc(C)[c]c(OC(C)=O)n1 + hydrogen atom, [H] | 114.6 |
| C-H | [CH]=Cc1nc(C)cc(OC(C)=O)n1 + hydrogen atom, [H] | 112.5 |
| C-H | C=[C]c1nc(C)cc(OC(C)=O)n1 + hydrogen atom, [H] | 109.0 |
| C-C | C=Cc1n[c]cc(OC(C)=O)n1 + methyl radical, [CH3] | 101.3 |
| C-H | [CH2]C(=O)Oc1cc(C)nc(C=C)n1 + hydrogen atom, [H] | 98.5 |
| C-H | [CH2]c1cc(OC(C)=O)nc(C=C)n1 + hydrogen atom, [H] | 92.5 |
| C-O | C=Cc1nc(C)cc([O])n1 + acetyl radical, C[C]=O | 85.2 |

## C=CC(OC(=O)CC=O)S(C)(=O)=O

| bond | radicals formed | bond dissociation enthalpy (kcal/mol) |
| --- | --- | --- |
| C-H | [CH]=CC(OC(=O)CC=O)S(C)(=O)=O + hydrogen atom, [H] | 112.1 |
| C-H | C=[C]C(OC(=O)CC=O)S(C)(=O)=O + hydrogen atom, [H] | 110.8 |
| C-H | [CH2]S(=O)(=O)C(C=C)OC(=O)CC=O + hydrogen atom, [H] | 104.9 |
| C-C | vinyl radical, [CH]=C + CS(=O)(=O)[CH]OC(=O)CC=O | 103.0 |
| C-H | C=CC(OC(=O)[CH]C=O)S(C)(=O)=O + hydrogen atom, [H] | 93.1 |
| C-H | C=CC(OC(=O)C[C]=O)S(C)(=O)=O + hydrogen atom, [H] | 90.1 |
| C-C | C=CC(O[C]=O)S(C)(=O)=O + [CH2]C=O | 86.7 |
| C-H | C=C[C](OC(=O)CC=O)S(C)(=O)=O + hydrogen atom, [H] | 86.5 |
| C-C | [CH2]C(=O)OC(C=C)S(C)(=O)=O + formyl radical, [CH]=O | 78.2 |
| C-O | C=C[CH]S(C)(=O)=O + [O]C(=O)CC=O | 75.3 |
| C-S | C=CC(OC(=O)CC=O)[S](=O)=O + methyl radical, [CH3] | 72.2 |
| C-S | C=C[CH]OC(=O)CC=O + C[S](=O)=O | 53.6 |

## N#Cc1c(O)sc2cc(N)cc(NNC(F)F)c12

| bond | radicals formed | bond dissociation enthalpy (kcal/mol) |
| --- | --- | --- |
| C-C | [C]#N + Nc1cc(NNC(F)F)c2[c]c(O)sc2c1 | 137.7 |
| C-F | N#Cc1c(O)sc2cc(N)cc(NN[CH]F)c12 + fluorine atom, [F] | 121.3 |
| C-H | N#Cc1c(O)sc2[c]c(N)cc(NNC(F)F)c12 + hydrogen atom, [H] | 115.5 |
| C-H | N#Cc1c(O)sc2cc(N)[c]c(NNC(F)F)c12 + hydrogen atom, [H] | 115.2 |
| C-O | N#Cc1[c]sc2cc(N)cc(NNC(F)F)c12 + hydroxyl radical, [OH] | 114.9 |
| C-N | N#Cc1c(O)sc2c[c]cc(NNC(F)F)c12 + amino radical, [NH2] | 104.7 |
| C-H | N#Cc1c(O)sc2cc(N)cc(NN[C](F)F)c12 + hydrogen atom, [H] | 102.3 |
| N-H | N#Cc1c(O)sc2cc([NH])cc(NNC(F)F)c12 + hydrogen atom, [H] | 90.6 |
| C-N | N#Cc1c(O)sc2cc(N)c[c]c12 + [NH]NC(F)F | 86.8 |
| N-H | N#Cc1c(O)sc2cc(N)cc(N[N]C(F)F)c12 + hydrogen atom, [H] | 79.9 |
| N-H | N#Cc1c(O)sc2cc(N)cc([N]NC(F)F)c12 + hydrogen atom, [H] | 76.9 |
| C-N | N#Cc1c(O)sc2cc(N)cc(N[NH])c12 + F[CH]F | 75.0 |
| O-H | N#Cc1c([O])sc2cc(N)cc(NNC(F)F)c12 + hydrogen atom, [H] | 67.6 |
| N-N | N#Cc1c(O)sc2cc(N)cc([NH])c12 + [NH]C(F)F | 56.7 |

## CC(C(=O)O)N(C)C

| bond | radicals formed | bond dissociation enthalpy (kcal/mol) |
| --- | --- | --- |
| C-O | CC([C]=O)N(C)C + hydroxyl radical, [OH] | 108.3 |
| C-H | [CH2]C(C(=O)O)N(C)C + hydrogen atom, [H] | 102.1 |
| C-H | [CH2]N(C)C(C)C(=O)O + hydrogen atom, [H] | 94.1 |
| C-C | C[CH]N(C)C + O=[C]O | 84.3 |
| C-H | C[C](C(=O)O)N(C)C + hydrogen atom, [H] | 83.3 |
| C-N | C[N]C(C)C(=O)O + methyl radical, [CH3] | 78.3 |
| C-N | C[CH]C(=O)O + C[N]C | 71.7 |
| C-C | methyl radical, [CH3] + CN(C)[CH]C(=O)O | 71.2 |

## FCC1CCN1

| bond | radicals formed | bond dissociation enthalpy (kcal/mol) |
| --- | --- | --- |
| C-F | fluorine atom, [F] + [CH2]C1CCN1 | 112.1 |
| C-H | FCC1[CH]CN1 + hydrogen atom, [H] | 102.0 |
| C-H | F[CH]C1CCN1 + hydrogen atom, [H] | 99.5 |
| N-H | FCC1CC[N]1 + hydrogen atom, [H] | 95.1 |
| C-H | FCC1C[CH]N1 + hydrogen atom, [H] | 94.1 |
| C-H | FC[C]1CCN1 + hydrogen atom, [H] | 92.5 |
| C-C | [CH2]F + [CH]1CCN1 | 89.2 |

## O=S1(=O)CCC=C1Oc1ccccc1

| bond | radicals formed | bond dissociation enthalpy (kcal/mol) |
| --- | --- | --- |
| C-H | O=S1(=O)CCC=C1Oc1[c]cccc1 + hydrogen atom, [H] | 113.9 |
| C-H | O=S1(=O)CC[C]=C1Oc1ccccc1 + hydrogen atom, [H] | 113.7 |
| C-H | O=S1(=O)CCC=C1Oc1cc[c]cc1 + hydrogen atom, [H] | 113.4 |
| C-H | O=S1(=O)CCC=C1Oc1c[c]ccc1 + hydrogen atom, [H] | 113.0 |
| C-H | O=S1(=O)[CH]CC=C1Oc1ccccc1 + hydrogen atom, [H] | 99.2 |
| C-H | O=S1(=O)C[CH]C=C1Oc1ccccc1 + hydrogen atom, [H] | 85.1 |
| C-O | O=S1(=O)[C]=CCC1 + phenoxy radical, [O]c1ccccc1 | 81.1 |
| C-O | [O]C1=CCCS1(=O)=O + phenyl radical, [c]1ccccc1 | 77.5 |